Acidities (calculated, gas phase, 298.15 K, ±0.6 kcal/mol)

CC(=O)Nc1cccnc1S(C)(=O)=O

ion formed: atom, deprotonation enthalpy (kcal/mol)
CC(=O)[N-]c1cccnc1S(C)(=O)=O: N, 341.8
[CH2-]S(=O)(=O)c1ncccc1NC(C)=O: C, 355.3
[CH2-]C(=O)Nc1cccnc1S(C)(=O)=O: C, 359.5

CC(=O)Nc1ncccc1-c1ccc(Cl)cc1

CC(=O)[N-]c1ncccc1-c1ccc(Cl)cc1: N, 344.0
[CH2-]C(=O)Nc1ncccc1-c1ccc(Cl)cc1: C, 361.3

CC(=O)Nc1ncccc1-c1ccc(N)cc1

CC(=O)[N-]c1ncccc1-c1ccc(N)cc1: N, 349.1
CC(=O)Nc1ncccc1-c1ccc([NH-])cc1: N, 353.3
[CH2-]C(=O)Nc1ncccc1-c1ccc(N)cc1: C, 369.3

CC(=O)Nc1ncccc1C(F)(F)F

CC(=O)[N-]c1ncccc1C(F)(F)F: N, 341.8
[CH2-]C(=O)Nc1ncccc1C(F)(F)F: C, 363.3

CC(=O)Nc1ncccc1OC(C)=O

CC(=O)[N-]c1ncccc1OC(C)=O: N, 344.3
[CH2-]C(=O)Oc1cccnc1NC(C)=O: C, 351.0
[CH2-]C(=O)Nc1ncccc1OC(C)=O: C, 363.5

CC(=O)Oc1cccnc1C(=O)O

CC(=O)Oc1cccnc1C(=O)[O-]: O, 339.1
[CH2-]C(=O)Oc1cccnc1C(=O)O: C, 355.3

CC(=O)Oc1cccnc1CC(=O)O

CC(=O)Oc1cccnc1CC(=O)[O-]: O, 335.6
CC(=O)Oc1cccnc1[CH-]C(=O)O: C, 338.7
[CH2-]C(=O)Oc1cccnc1CC(=O)O: C, 350.4

CC(=O)Oc1cccnc1F

[CH2-]C(=O)Oc1cccnc1F: C, 359.4

CC(=O)Oc1cccnc1N=[N+]=[N-]

[CH2-]C(=O)Oc1cccnc1N=[N+]=[N-]: C, 359.9

CC(=O)Oc1cccnc1ON=O

[CH2-]C(=O)Oc1cccnc1ON=O: C, 355.9

CC(=O)Oc1cccnc1OO

[CH2-]C(=O)Oc1cccnc1OO: C, 353.1
CC(=O)Oc1cccnc1O[O-]: O, 356.4

CC(=O)Oc1cccnc1P(C)(C)=O

[CH2-]C(=O)Oc1cccnc1P(C)(C)=O: C, 356.3